Reaction enthalpies from bond strengths (computed, gas phase, 298.15 K, bond dissociation enthalpies in kJ/mol, machine-learned potential, ±2 kJ/mol)

C1CCN(C2CC2)CC1 + OO → OC1CCN(C2CC2)CC1 + O; broken C-H in C1CCN(C2CC2)CC1 415, O-O in OO 210; formed C-O in OC1CCN(C2CC2)CC1 401, H-O in O 496; ΔH 625 - 897 = -272 kJ/mol

CC=CC(SC)C(O)Oc1nnco1 + Cl → CC=CC(SC)C(O)Oc1nnc(Cl)o1 + [H][H]; broken C-H in CC=CC(SC)C(O)Oc1nnco1 507, Cl-H in Cl 431; formed C-Cl in CC=CC(SC)C(O)Oc1nnc(Cl)o1 418, H-H in [H][H] 435; ΔH 938 - 853 = 85 kJ/mol